Bond dissociation enthalpy by substituent (computed, isolated molecules, 298.15 K, ±2 kJ/mol)

substituent,molecule,product,bond dissociation enthalpy (kJ/mol)
isopropenyl,C=C(C)CC(O)Cl,[CH2]C(=C)C + O[CH]Cl,315
4-cyanophenyl,N#Cc1ccc(CC(O)Cl)cc1,[CH2]c1ccc(C#N)cc1 + O[CH]Cl,315
ethynyl,C#CCC(O)Cl,C#C[CH2] + O[CH]Cl,322
mercapto,OC(Cl)CS,O[CH]Cl + [CH2]S,351
amino,NCC(O)Cl,[CH2]N + O[CH]Cl,354
carboxy,O=C(O)CC(O)Cl,[CH2]C(=O)O + O[CH]Cl,357
H,CC(O)Cl,[CH3] + O[CH]Cl,372
hydroxymethyl,OCCC(O)Cl,[CH2]CO + O[CH]Cl,380

substituent,molecule,product,bond dissociation enthalpy (kJ/mol)
fluoro,FCOCC1CC1,[O]CF + [CH2]C1CC1,342
methylthio,CSCOCC1CC1,CSC[O] + [CH2]C1CC1,344
cyclopropyl,C1CC1COCC1CC1,[CH2]C1CC1 + [O]CC1CC1,345
amino,NCOCC1CC1,NC[O] + [CH2]C1CC1,345
acetyl,CC(=O)COCC1CC1,CC(=O)C[O] + [CH2]C1CC1,345
methoxy,COCOCC1CC1,COC[O] + [CH2]C1CC1,346
carbamoyl,NC(=O)COCC1CC1,NC(=O)C[O] + [CH2]C1CC1,348
hydroxymethyl,OCCOCC1CC1,[O]CCO + [CH2]C1CC1,351
carboxy,O=C(O)COCC1CC1,[O]CC(=O)O + [CH2]C1CC1,353
ethynyl,C#CCOCC1CC1,C#CC[O] + [CH2]C1CC1,353
nitro,O=[N+]([O-])COCC1CC1,[O]C[N+](=O)[O-] + [CH2]C1CC1,357
methylsulfonyl,CS(=O)(=O)COCC1CC1,CS(=O)(=O)C[O] + [CH2]C1CC1,362